# Bonds broken and formed, calculated (isolated molecules, 298.15 K, bond dissociation enthalpies in kJ/mol, from a machine-learned potential, ±3 kJ/mol)

Cc1ccc(OCc2ccccc2S(C)(=O)=O)c(N)c1CCO + water, O → hydrogen peroxide, OO + CCc1c(C)ccc(OCc2ccccc2S(C)(=O)=O)c1N
Broken: O-C in Cc1ccc(OCc2ccccc2S(C)(=O)=O)c(N)c1CCO 395.1, O-H in water, O 496.4
Formed: O-O in hydrogen peroxide, OO 209.5, C-H in CCc1c(C)ccc(OCc2ccccc2S(C)(=O)=O)c1N 418.8
ΔH = 891.5 - 628.3 = 263.2 kJ/mol